# Computed electron affinities of radicals (isolated molecules, 298.15 K, machine-learned potential, ±2 kJ/mol)

radical,anion,electron affinity (kJ/mol)
[O]P(=O)(O)c1ccc(C(F)(F)F)o1,O=P([O-])(O)c1ccc(C(F)(F)F)o1,465
NC1c2nnoc2[N]C([N+](=O)[O-])C1C(=O)O,NC1c2nnoc2[N-]C([N+](=O)[O-])C1C(=O)O,345
NC1c2nnoc2NC([N+](=O)[O-])C1C([O])=O,NC1c2nnoc2NC([N+](=O)[O-])C1C(=O)[O-],425
[CH2]S(=O)(=O)N1CCOC(C=C)C1,C=CC1CN(S([CH2-])(=O)=O)CCO1,230
[O]C(=O)N(C(F)F)[N+](=O)[O-],O=C([O-])N(C(F)F)[N+](=O)[O-],471
[NH]C(=O)CNC(=O)NCO,[NH-]C(=O)CNC(=O)NCO,337
NC(=O)[CH]NC(=O)NCO,NC(=O)[CH-]NC(=O)NCO,170
NC(=O)C[N]C(=O)NCO,NC(=O)C[N-]C(=O)NCO,317
NC(=O)CNC(=O)[N]CO,NC(=O)CNC(=O)[N-]CO,310
NC(=O)CNC(=O)NC[O],NC(=O)CNC(=O)NC[O-],309
O=C1OC(Br)C[C]1Cc1ccccc1,O=C1OC(Br)C[C-]1Cc1ccccc1,227